Calculated positions (Å) and forces (kJ/mol/Å, ±0.9), distorted molecules. Atoms in the order of the SMILES, hydrogens last

COc1cccc(CN)c1

Energy above the relaxed shape: 447.9 kJ/mol

{"atoms": ["C", "O", "C", "C", "C", "C", "C", "C", "N", "C", "H", "H", "H", "H", "H", "H", "H", "H", "H", "H", "H"],
 "positions": [[-0.868, -1.252, 2.566], [0.548, -0.874, 2.365], [0.741, -0.322, 1.234], [2.032, 0.014, 1.061], [2.354, 0.693, -0.126], [1.393, 0.818, -1.004], [-0.061, 0.478, -0.813], [-1.022, 0.803, -1.855], [-1.859, -0.21, -2.059], [-0.275, -0.127, 0.374], [-1.571, -0.512, 2.754], [-1.195, -2.172, 1.904], [-0.74, -1.839, 3.815], [2.892, -0.03, 1.807], [3.245, 1.095, -0.322], [1.702, 1.489, -2.026], [-1.626, 1.623, -1.607], [-0.523, 1.228, -2.868], [-2.711, 0.028, -2.777], [-1.47, -1.171, -2.544], [-1.222, -0.483, 0.364]],
 "forces": [[287.7, -578.6, 396.7], [-399.0, -248.4, 420.6], [145.1, 17.8, -10.4], [373.1, 192.9, -62.1], [-170.2, -225.7, 283.3], [-398.6, 317.6, -610.5], [627.3, 154.8, -68.0], [309.4, 316.4, -291.1], [-564.4, -677.3, -453.0], [-14.8, 110.2, -276.5], [-86.8, 160.3, -39.4], [60.8, 219.9, 101.7], [-54.6, 163.5, -363.6], [-182.4, -47.1, -58.5], [339.4, 115.4, -49.9], [-111.5, -196.4, 257.0], [-70.6, 140.4, 87.7], [-18.1, -86.8, 204.8], [263.8, -49.2, 233.5], [-64.1, 323.2, 165.3], [-271.7, -122.6, 132.4]]}

CN(C)COO

Energy above the relaxed shape: 163.5 kJ/mol

{"atoms": ["C", "N", "C", "C", "O", "O", "H", "H", "H", "H", "H", "H", "H", "H", "H"],
 "positions": [[-0.74, 1.386, -0.005], [0.022, 0.218, -0.185], [1.139, 0.455, 0.513], [-0.619, -1.036, 0.135], [0.084, -2.171, -0.347], [0.183, -2.048, -1.818], [-1.139, 1.55, 0.951], [-1.629, 1.288, -0.643], [-0.195, 2.327, -0.403], [1.959, -0.495, 0.65], [1.025, 0.476, 1.797], [1.736, 1.307, 0.303], [-0.711, -1.254, 1.242], [-1.621, -1.048, -0.314], [0.367, -1.048, -1.825]],
 "forces": [[-189.1, 197.4, -337.2], [-86.3, -104.8, -119.7], [628.7, -384.1, 672.5], [-91.6, -83.0, 44.0], [22.7, 52.5, -4.9], [3.4, 201.3, 78.0], [0.7, 21.9, 176.2], [2.7, 23.1, -2.5], [-67.6, -160.3, 84.8], [-213.2, 217.0, -129.8], [-47.2, 47.4, -280.3], [8.1, 72.5, -63.0], [26.3, 35.5, -90.2], [15.3, 25.4, 9.7], [-12.9, -161.8, -37.7]]}

COC[C@@H]1C[C@@H]1C1CC1

Energy above the relaxed shape: 804.6 kJ/mol

{"atoms": ["C", "O", "C", "C", "C", "C", "C", "C", "C", "H", "H", "H", "H", "H", "H", "H", "H", "H", "H", "H", "H", "H", "H"],
 "positions": [[-1.32, -2.77, -0.699], [-1.336, -1.446, -1.026], [0.068, -0.974, -1.266], [-0.183, 0.639, -1.46], [0.927, 1.519, -1.022], [-0.257, 1.53, -0.084], [-0.279, 0.818, 1.027], [0.226, 1.585, 2.296], [1.136, 0.36, 1.996], [-2.188, -3.248, -0.543], [-0.861, -3.094, 0.052], [-1.076, -3.233, -1.91], [0.197, -1.357, -2.301], [0.658, -1.016, -0.638], [-0.931, 1.106, -2.275], [1.337, 2.464, -1.482], [1.698, 0.963, -0.716], [-0.729, 2.228, -0.384], [-1.099, 0.315, 1.421], [-0.142, 1.548, 3.146], [0.936, 2.552, 2.107], [0.892, -0.581, 2.414], [1.964, 0.359, 1.213]],
 "forces": [[-101.4, 75.8, -1036.3], [142.8, 175.9, 187.7], [-1359.4, 448.9, -1283.6], [-126.9, 49.2, -73.4], [-80.0, 219.3, -115.3], [656.5, -705.7, -561.5], [221.2, -108.0, 946.7], [745.7, 114.4, -829.5], [-189.4, 131.1, -385.1], [-410.1, -43.8, 14.4], [531.6, -201.4, 558.1], [25.0, -5.8, 350.9], [107.8, -10.2, 91.9], [968.4, -187.6, 1060.9], [175.4, -172.1, 172.1], [-108.1, -103.7, 17.3], [294.0, -183.8, 128.3], [-666.6, 876.6, -201.9], [-143.3, -124.7, -30.1], [-379.8, -21.6, 723.1], [-220.8, -198.7, 34.9], [2.7, -61.6, 55.4], [-85.5, 37.7, 175.1]]}

CC(=[N+]=[N-])c1ccc(F)cc1

Energy above the relaxed shape: 112.4 kJ/mol

{"atoms": ["C", "C", "N", "N", "C", "C", "C", "C", "F", "C", "C", "H", "H", "H", "H", "H", "H", "H"],
 "positions": [[1.688, -0.145, 1.965], [0.89, -0.92, 1.057], [0.898, -2.138, 1.051], [0.906, -3.272, 0.98], [0.046, -0.19, 0.102], [-0.777, -0.893, -0.835], [-1.535, -0.227, -1.814], [-1.524, 1.134, -1.773], [-2.326, 1.798, -2.669], [-0.844, 1.935, -0.977], [-0.058, 1.185, 0.02], [2.272, -0.897, 2.67], [1.104, 0.406, 2.72], [2.469, 0.556, 1.533], [-0.716, -1.96, -0.886], [-2.244, -0.745, -2.559], [-0.869, 3.027, -0.901], [0.58, 1.773, 0.745]],
 "forces": [[311.1, -29.7, 353.6], [-113.6, 564.0, -133.6], [18.3, -420.4, -21.9], [-7.9, -109.7, 6.3], [-167.4, -69.5, -160.5], [20.2, 40.1, -79.6], [-57.4, -216.8, 22.5], [-234.8, 135.4, -277.6], [0.9, -50.2, -10.1], [301.7, -65.6, 427.7], [95.8, 246.4, 46.3], [-79.7, 139.5, -143.1], [-4.3, 10.8, -54.7], [-102.3, -86.6, 18.1], [-16.4, -47.9, 11.2], [142.5, 75.3, 130.5], [-15.1, -67.5, -42.2], [-91.4, -47.5, -93.0]]}

C/C(Cc1ccccc1)=N\O

Energy above the relaxed shape: 29.2 kJ/mol

{"atoms": ["C", "C", "C", "C", "C", "C", "C", "C", "C", "N", "O", "H", "H", "H", "H", "H", "H", "H", "H", "H", "H", "H"],
 "positions": [[1.011, -0.741, -1.974], [1.688, -0.576, -0.653], [1.355, 0.602, 0.201], [-0.105, 0.685, 0.542], [-0.868, 1.773, 0.167], [-2.268, 1.843, 0.445], [-2.816, 0.807, 1.206], [-2.063, -0.277, 1.587], [-0.693, -0.355, 1.251], [2.438, -1.482, -0.116], [2.64, -2.579, -0.987], [1.803, -0.907, -2.737], [0.438, 0.105, -2.24], [0.397, -1.667, -1.998], [1.648, 1.47, -0.39], [1.96, 0.596, 1.114], [-0.421, 2.594, -0.406], [-2.816, 2.641, 0.154], [-3.845, 0.873, 1.48], [-2.53, -1.082, 2.166], [-0.111, -1.182, 1.548], [3.196, -3.152, -0.418]],
 "forces": [[121.6, -152.8, -51.0], [-17.3, -126.7, 67.0], [52.2, 33.3, -8.0], [20.9, -21.0, 4.1], [-151.4, 92.8, -57.0], [319.8, -286.8, 124.3], [-12.9, 88.5, -65.8], [98.4, -92.4, 32.7], [-162.8, 80.1, 5.3], [-22.7, 65.0, -33.1], [42.9, -37.3, 72.3], [-51.9, 14.2, 31.5], [-64.4, 79.8, -18.8], [27.3, 63.8, 13.8], [-6.7, 29.8, 15.1], [-3.0, -10.7, -20.6], [-5.5, -37.2, 25.5], [-155.9, 225.1, -84.2], [-53.1, -10.6, 13.8], [26.3, 33.6, -24.9], [52.2, -82.4, 25.5], [-53.9, 51.8, -67.8]]}

CC#C[C@@H]1CC[C@H]1c1ccccc1

Energy above the relaxed shape: 967.5 kJ/mol

{"atoms": ["C", "C", "C", "C", "C", "C", "C", "C", "C", "C", "C", "C", "C", "H", "H", "H", "H", "H", "H", "H", "H", "H", "H", "H", "H", "H", "H"],
 "positions": [[-4.539, 0.765, 0.367], [-3.159, 0.844, 0.507], [-1.873, 1.065, 0.839], [-0.568, 0.958, 0.778], [0.163, 2.317, 1.386], [1.395, 1.82, 0.446], [0.686, 0.986, -0.213], [1.092, -0.655, -0.6], [2.313, -0.612, -0.978], [2.924, -1.879, -1.274], [1.968, -2.944, -1.261], [0.841, -2.772, -0.769], [0.173, -1.478, -0.658], [-5.107, 0.271, 1.099], [-4.755, 0.1, -0.659], [-5.038, 1.766, 0.144], [-0.054, 0.223, 1.78], [0.376, 2.64, 2.39], [-0.329, 3.133, 0.802], [2.076, 2.619, -0.183], [2.182, 1.463, 0.945], [0.025, 1.2, -1.098], [3.086, 0.211, -1.1], [3.882, -1.986, -1.792], [2.48, -4.071, -1.35], [0.416, -3.81, -0.793], [-0.6, -1.429, -0.083]],
 "forces": [[-287.1, 13.6, -444.1], [945.5, 145.0, 257.6], [-1274.3, -203.8, -310.5], [878.2, -37.6, 650.8], [89.0, 49.0, -378.1], [486.5, 1073.8, 289.1], [-1026.9, -1061.8, -719.3], [-5.5, 1313.9, 213.9], [962.3, -272.0, -267.0], [-176.5, 118.8, -152.2], [1141.6, -303.4, -186.1], [-928.7, -173.8, 71.0], [62.2, -896.0, -90.1], [-36.0, -59.9, 123.9], [43.3, 157.0, 232.4], [64.2, -111.4, 32.9], [-180.8, 112.6, -252.4], [-28.7, -52.3, 51.0], [38.2, -28.4, 68.7], [-202.4, -115.5, 110.9], [256.9, -200.7, 256.2], [161.3, 83.7, -6.3], [-176.4, -37.6, 61.9], [-15.8, 10.3, 66.0], [-161.7, 286.0, -3.7], [-121.5, 136.5, 80.3], [-506.7, 54.3, 243.4]]}